# Vibrations (calculated, gas phase, harmonic)

## O=[N+]([O-])c1ccc(C/C(=N/O)C(F)(F)F)cc1, C9H7F3N2O3

Vibrational wavenumbers, cm⁻¹: 17, 32, 40, 55, 66, 111, 189, 203, 230, 267, 294, 298, 349, 370, 398, 417, 441, 486, 515, 519, 528, 562, 630, 641, 671, 692, 734, 770, 791, 820, 852, 871, 879, 932, 986, 999, 1025, 1036, 1121, 1133, 1140, 1198, 1204, 1212, 1220, 1224, 1316, 1340, 1350, 1370, 1387, 1419, 1451, 1478, 1535, 1587, 1650, 1657, 1707, 3069, 3123, 3188, 3192, 3235, 3236, 3836
Zero-point energy: 101.9 kcal/mol
Entropy at 298.15 K (vibrations below 60 cm^-1 counted as 60): 516.7 J/(mol K)
Rotational constants (GHz): 1.077, 0.220, 0.210

## O=[N+]([O-])c1ccc(C/C(=N\O)C(F)(F)F)cc1, C9H7F3N2O3

Vibrational wavenumbers, cm⁻¹: 9, 30, 41, 53, 74, 123, 169, 191, 211, 273, 294, 347, 375, 393, 408, 417, 420, 460, 500, 529, 540, 589, 615, 641, 688, 696, 728, 760, 818, 827, 853, 872, 891, 937, 986, 989, 1001, 1037, 1112, 1128, 1135, 1174, 1200, 1207, 1225, 1251, 1331, 1340, 1346, 1366, 1387, 1443, 1457, 1488, 1536, 1586, 1650, 1656, 1718, 3074, 3131, 3193, 3207, 3235, 3236, 3831
Zero-point energy: 102.1 kcal/mol
Entropy at 298.15 K (vibrations below 60 cm^-1 counted as 60): 515.5 J/(mol K)
Rotational constants (GHz): 0.969, 0.227, 0.203

## CC(=O)Oc1ccc([N+](=O)[O-])c(N(C)C)c1, C10H12N2O4

Vibrational wavenumbers, cm⁻¹: 24, 50, 65, 69, 87, 110, 130, 143, 193, 221, 230, 247, 282, 283, 300, 362, 398, 416, 452, 481, 533, 576, 590, 629, 638, 675, 720, 753, 767, 818, 837, 862, 895, 946, 968, 1020, 1036, 1071, 1098, 1103, 1136, 1154, 1167, 1175, 1236, 1244, 1259, 1315, 1332, 1386, 1391, 1410, 1456, 1460, 1480, 1487, 1491, 1502, 1508, 1515, 1526, 1553, 1572, 1619, 1671, 1828, 2985, 3030, 3068, 3094, 3101, 3130, 3138, 3143, 3185, 3220, 3231, 3239
Zero-point energy: 136.5 kcal/mol
Entropy at 298.15 K (vibrations below 60 cm^-1 counted as 60): 530.9 J/(mol K)
Rotational constants (GHz): 0.999, 0.310, 0.253

## CC(C)(C)/C=C/C=C/c1ccc(F)cc1, C14H17F

Vibrational wavenumbers, cm⁻¹: 14, 38, 52, 62, 141, 153, 185, 216, 236, 252, 280, 305, 307, 348, 358, 392, 395, 420, 421, 470, 487, 519, 528, 596, 647, 721, 774, 798, 817, 825, 855, 869, 891, 945, 949, 952, 961, 963, 965, 974, 1017, 1032, 1049, 1050, 1113, 1162, 1178, 1211, 1239, 1243, 1265, 1272, 1313, 1316, 1325, 1328, 1342, 1368, 1396, 1401, 1427, 1447, 1486, 1491, 1494, 1510, 1510, 1525, 1551, 1634, 1655, 1669, 1698, 3024, 3026, 3032, 3100, 3103, 3108, 3109, 3110, 3112, 3113, 3138, 3150, 3163, 3181, 3195, 3215, 3217
Zero-point energy: 170.0 kcal/mol
Entropy at 298.15 K (vibrations below 60 cm^-1 counted as 60): 514.7 J/(mol K)
Rotational constants (GHz): 2.291, 0.161, 0.155

## CC(C)(C)/C=C/C=C\c1ccc(F)cc1, C14H17F

Vibrational wavenumbers, cm⁻¹: 26, 31, 54, 91, 121, 167, 189, 231, 237, 281, 296, 307, 319, 344, 353, 396, 412, 422, 436, 467, 501, 529, 557, 636, 667, 718, 761, 782, 790, 832, 849, 865, 879, 946, 950, 961, 962, 964, 974, 985, 1022, 1034, 1045, 1049, 1103, 1114, 1177, 1204, 1226, 1243, 1260, 1266, 1306, 1316, 1320, 1328, 1341, 1397, 1401, 1426, 1432, 1451, 1486, 1491, 1494, 1509, 1510, 1525, 1549, 1629, 1650, 1659, 1698, 3025, 3026, 3031, 3101, 3103, 3106, 3108, 3110, 3111, 3113, 3144, 3164, 3184, 3188, 3197, 3215, 3216
Zero-point energy: 170.2 kcal/mol
Entropy at 298.15 K (vibrations below 60 cm^-1 counted as 60): 508.7 J/(mol K)
Rotational constants (GHz): 1.193, 0.236, 0.212